# Enthalpies of homolysis (calculated, gas phase, 298.15 K, from a machine-learned potential, ±0.5 kcal/mol)

## O=C(O)CC1CNC1=O

bond: radicals formed; enthalpy of homolysis (kcal/mol)
- C-O: O=[C]CC1CNC1=O + hydroxyl radical, [OH]; 109.9
- C-C: O=[C]O + [CH2]C1CNC1=O; 92.7
- C-C: [CH2]C(=O)O + O=C1[CH]CN1; 87.6
- O-H: [O]C(=O)CC1CNC1=O + hydrogen atom, [H]; 110.4
- C-H: O=C(O)[CH]C1CNC1=O + hydrogen atom, [H]; 94.7
- C-H: O=C(O)C[C]1CNC1=O + hydrogen atom, [H]; 98.8
- C-H: O=C(O)CC1[CH]NC1=O + hydrogen atom, [H]; 98.3
- N-H: O=C(O)CC1C[N]C1=O + hydrogen atom, [H]; 108.9

## O=C(O)CC1NC(=O)C1c1ccco1

- C-O: O=[C]CC1NC(=O)C1c1ccco1 + hydroxyl radical, [OH]; 110.4
- C-C: O=[C]O + [CH2]C1NC(=O)C1c1ccco1; 94.0
- C-C: [CH2]C(=O)O + O=C1N[CH]C1c1ccco1; 88.7
- C-C: O=C(O)CC1[CH]C(=O)N1 + [c]1ccco1; 113.8
- O-H: [O]C(=O)CC1NC(=O)C1c1ccco1 + hydrogen atom, [H]; 111.0
- C-H: O=C(O)[CH]C1NC(=O)C1c1ccco1 + hydrogen atom, [H]; 96.9
- C-H: O=C(O)C[C]1NC(=O)C1c1ccco1 + hydrogen atom, [H]; 98.0
- N-H: O=C(O)CC1[N]C(=O)C1c1ccco1 + hydrogen atom, [H]; 110.6
- C-H: O=C(O)CC1NC(=O)[C]1c1ccco1 + hydrogen atom, [H]; 84.8
- C-H: O=C(O)CC1NC(=O)C1c1[c]cco1 + hydrogen atom, [H]; 121.1
- C-H: O=C(O)CC1NC(=O)C1c1c[c]co1 + hydrogen atom, [H]; 120.0
- C-H: O=C(O)CC1NC(=O)C1c1cc[c]o1 + hydrogen atom, [H]; 119.9

## O=C1CC(B(O)O)N1

- C-B: O=C1C[CH]N1 + O[B]O; 100.6
- B-O: O=C1CC([B]O)N1 + hydroxyl radical, [OH]; 153.1
- C-H: O=C1[CH]C(B(O)O)N1 + hydrogen atom, [H]; 98.9
- C-H: O=C1C[C](B(O)O)N1 + hydrogen atom, [H]; 86.4
- O-H: [O]B(O)C1CC(=O)N1 + hydrogen atom, [H]; 114.1
- N-H: O=C1CC(B(O)O)[N]1 + hydrogen atom, [H]; 105.4

## O=C1CC(C(=O)O)N1

- C-C: O=C1C[CH]N1 + O=[C]O; 89.4
- C-O: O=[C]C1CC(=O)N1 + hydroxyl radical, [OH]; 109.5
- C-H: O=C1[CH]C(C(=O)O)N1 + hydrogen atom, [H]; 101.1
- C-H: O=C1C[C](C(=O)O)N1 + hydrogen atom, [H]; 88.0
- O-H: [O]C(=O)C1CC(=O)N1 + hydrogen atom, [H]; 110.8
- N-H: O=C1CC(C(=O)O)[N]1 + hydrogen atom, [H]; 110.2

## O=C1CC(C(F)(F)F)N1

- C-C: O=C1C[CH]N1 + F[C](F)F; 97.5
- C-F: O=C1CC([C](F)F)N1 + fluorine atom, [F]; 127.1
- C-H: O=C1[CH]C(C(F)(F)F)N1 + hydrogen atom, [H]; 102.5
- C-H: O=C1C[C](C(F)(F)F)N1 + hydrogen atom, [H]; 99.1
- N-H: O=C1CC(C(F)(F)F)[N]1 + hydrogen atom, [H]; 111.2

## O=C1CC(C2CC2)N1

- C-C: O=C1C[CH]N1 + [CH]1CC1; 98.9
- C-H: O=C1[CH]C(C2CC2)N1 + hydrogen atom, [H]; 101.2
- C-H: O=C1C[C](C2CC2)N1 + hydrogen atom, [H]; 96.3
- C-H: O=C1CC([C]2CC2)N1 + hydrogen atom, [H]; 106.9
- C-H: O=C1CC(C2[CH]C2)N1 + hydrogen atom, [H]; 109.0
- N-H: O=C1CC(C2CC2)[N]1 + hydrogen atom, [H]; 108.6

## O=C1CC(C2CCC2)N1

- C-C: O=C1C[CH]N1 + [CH]1CCC1; 90.8
- C-H: O=C1[CH]C(C2CCC2)N1 + hydrogen atom, [H]; 101.0
- C-H: O=C1C[C](C2CCC2)N1 + hydrogen atom, [H]; 96.8
- C-H: O=C1CC([C]2CCC2)N1 + hydrogen atom, [H]; 98.6
- C-H: O=C1CC(C2[CH]CC2)N1 + hydrogen atom, [H]; 99.9
- C-H: O=C1CC(C2C[CH]C2)N1 + hydrogen atom, [H]; 100.2
- N-H: O=C1CC(C2CCC2)[N]1 + hydrogen atom, [H]; 108.4

## O=C1CC(C2CO2)N1

- C-C: O=C1C[CH]N1 + [CH]1CO1; 95.7
- C-H: O=C1[CH]C(C2CO2)N1 + hydrogen atom, [H]; 101.7
- C-H: O=C1C[C](C2CO2)N1 + hydrogen atom, [H]; 96.4
- C-H: O=C1CC([C]2CO2)N1 + hydrogen atom, [H]; 103.2
- C-H: O=C1CC(C2[CH]O2)N1 + hydrogen atom, [H]; 104.5
- N-H: O=C1CC(C2CO2)[N]1 + hydrogen atom, [H]; 109.4